# Electron affinities of radicals (computed, gas phase, 298.15 K, ±0.02 eV)

radical: anion; electron affinity (eV)
CC1C[C](S(C)(=O)=O)C(=O)O1: CC1C[C-](S(C)(=O)=O)C(=O)O1; 2.987
[CH2]S(=O)(=O)C1CC(C)OC1=O: [CH2-]S(=O)(=O)C1CC(C)OC1=O; 2.618
N#Cc1cccc(S(=O)(=O)[N]CC2CC2)c1: N#Cc1cccc(S(=O)(=O)[N-]CC2CC2)c1; 3.543